# Computed geometry (isolated molecules, Å, at the energy minimum)

## C1CN[C@@H]2CNCN[C@H]2C1, C7H15N3

25
C1CN[C@@H]2CNCN[C@H]2C1 C7H15N3
H 2.68 0.08 -2.41
C -0.56 0.56 -1.81
H -2.66 -0.04 2.16
H -1.39 1.20 2.13
N 0.76 0.88 -2.34
H -0.94 -0.41 -2.15
H -0.98 -1.81 2.00
C 1.72 -0.16 -1.96
H 0.24 -1.48 -0.23
H 1.44 -1.31 1.92
C 0.59 -0.50 0.12
N -1.74 0.15 0.31
H 1.40 -1.15 -2.31
C -1.67 0.20 1.76
C 0.72 -0.54 1.63
H -1.27 1.33 -2.12
H 2.25 0.63 -0.18
N 1.88 -0.25 -0.52
C -0.65 -0.81 2.26
H -0.12 1.51 0.06
H 1.10 0.42 1.98
H 0.72 0.96 -3.34
H -0.58 -0.76 3.35
C -0.47 0.52 -0.29
H -2.47 0.77 -0.02

Rotational constants (GHz): 2.574, 1.087, 0.816

## C1CN[C@@H]2CO[C@@H]2C1, C6H11NO

19
C1CN[C@@H]2CO[C@@H]2C1 C6H11NO
H -2.11 -0.72 0.25
H 1.01 2.30 -1.17
H 1.47 -1.80 0.79
C 0.51 -1.27 0.76
C -0.28 -1.62 -0.49
H -0.63 -2.65 -0.45
H -0.47 0.77 -1.64
C -0.25 1.21 0.33
N -1.04 0.72 -0.80
C -1.47 -0.66 -0.64
H -0.89 1.71 1.05
H 1.34 2.72 0.54
H 1.03 0.46 1.94
O 1.79 0.73 0.02
C 0.77 0.20 0.90
H -0.06 -1.59 1.64
H 0.35 -1.52 -1.38
H -2.08 -0.93 -1.50
C 1.01 1.94 -0.14

Rotational constants (GHz): 3.429, 2.174, 1.600

## C1CN[C@@H]2CO[C@H]2C1, C6H11NO

19
C1CN[C@@H]2CO[C@H]2C1 C6H11NO
H 0.74 1.41 -1.61
H 1.11 -0.88 -2.32
C -0.49 0.77 0.63
H 1.55 0.63 1.24
C -0.67 -0.70 0.40
H 2.34 0.89 -1.12
H 1.58 -1.36 -0.69
C 0.94 1.18 0.52
H -1.08 1.33 -0.11
H 1.12 2.25 0.66
H 0.05 -1.23 1.04
N -0.50 -1.03 -1.00
C -1.94 -0.50 1.24
H -2.81 -0.20 0.66
H -2.20 -1.24 1.99
O -1.29 0.67 1.84
C 1.28 0.75 -0.93
C 0.92 -0.70 -1.27
H -0.65 -2.01 -1.18

Rotational constants (GHz): 3.717, 1.994, 1.410

## C1CN[C@@H]2COC[C@@H]2C1, C7H13NO

22
C1CN[C@@H]2COC[C@@H]2C1 C7H13NO
H 2.34 -0.01 -1.71
H 1.42 -1.82 -0.60
H -0.57 -2.85 0.25
N 0.89 -0.96 -0.57
H -2.78 0.48 0.08
C -0.87 -1.95 0.79
H 0.87 -0.88 1.56
H -1.64 0.01 -1.20
H 1.50 2.29 -1.22
H 2.45 0.37 0.01
H -1.06 -2.23 1.83
C 1.75 0.19 -0.82
H -1.04 0.55 1.73
C 0.19 -0.86 0.70
H 0.69 2.00 1.03
O -2.07 -1.43 0.22
H -0.69 2.45 0.05
C 0.88 1.41 -1.02
C 0.03 1.66 0.23
C -0.68 0.40 0.70
H 0.25 1.25 -1.89
C -1.86 -0.07 -0.14

Rotational constants (GHz): 2.940, 1.512, 1.201

## C1CN[C@@H]2COC[C@H]3CCSC[C@@]32SC1, C11H19NOS2

34
C1CN[C@@H]2COC[C@H]3CCSC[C@@]32SC1 C11H19NOS2
H -2.60 0.62 2.49
H 0.56 -1.78 1.27
H -1.54 -1.74 2.07
H 2.77 2.57 -0.13
H 0.80 -0.84 -2.39
H -2.84 0.70 0.76
C 0.33 0.09 0.18
H -0.29 2.42 -1.06
S -0.55 0.96 1.53
C -0.12 -0.26 -2.29
H -1.55 0.28 -0.87
H -0.84 -0.63 -3.01
O 0.09 1.10 -2.62
C 3.20 0.84 1.06
H 3.83 1.33 1.80
H 1.64 2.33 1.20
S 2.39 -0.50 1.97
H 3.84 0.42 0.29
N -1.14 -1.77 -0.63
C 1.30 1.06 -0.53
H -3.29 -1.54 1.98
C 2.21 1.81 0.43
C -2.35 -1.28 1.49
H 1.68 -1.58 -0.07
H -3.22 -1.36 -0.45
H -2.66 -2.92 0.16
H 1.21 2.66 -1.97
C -2.40 -1.86 0.09
H 1.97 0.43 -1.12
C -2.22 0.25 1.54
C 1.17 -1.06 0.75
C 0.56 1.91 -1.53
C -0.70 -0.40 -0.88
H -1.23 -2.26 -1.51

Rotational constants (GHz): 0.649, 0.485, 0.374

## C1CN[C@@H]2COCN[C@@H]2C1, C7H14N2O

24
C1CN[C@@H]2COCN[C@@H]2C1 C7H14N2O
C 1.24 -1.77 0.12
H 0.95 1.19 -1.35
H -2.45 0.61 0.09
C 0.70 0.57 0.67
O -1.36 1.44 1.61
C -1.91 1.54 0.31
H -1.19 -0.91 -0.86
H -0.05 0.33 2.69
H 1.66 -1.22 -1.90
H -0.97 -0.58 1.48
H -2.62 2.36 0.34
C -0.44 0.36 1.67
H -0.56 2.70 -0.61
H 2.09 -0.62 1.58
C 0.80 -1.56 -1.32
N 1.70 -0.49 0.66
H 0.46 -2.50 -1.75
H -0.62 -0.31 -2.41
N -0.95 1.77 -0.73
C -0.31 -0.52 -1.38
H 0.41 -2.21 0.68
H 2.07 -2.47 0.16
C 0.14 0.79 -0.74
H 1.21 1.49 0.97

Rotational constants (GHz): 2.387, 1.179, 0.946